Calculated electron affinities of radicals (gas phase, 298.15 K, from a machine-learned potential, ±0.03 eV)

radical: anion | electron affinity (eV)
CC(C)(C)c1cccc(C(=O)[CH]C2CC2)c1: CC(C)(C)c1cccc(C(=O)[CH-]C2CC2)c1 | 1.876
CC(C)(C)c1cccc(C(=O)[CH]CN)c1: CC(C)(C)c1cccc(C(=O)[CH-]CN)c1 | 2.195
CC(C)(C)c1cccc(C(=O)CC[NH])c1: CC(C)(C)c1cccc(C(=O)CC[NH-])c1 | 1.403
CC(C)(C)c1cccc(C(=O)[CH]CO)c1: CC(C)(C)c1cccc(C(=O)[CH-]CO)c1 | 2.389
CC(C)(C)c1cccc(C(=O)CC[O])c1: CC(C)(C)c1cccc(C(=O)CC[O-])c1 | 2.571
CC(C)(C)c1cccc(C(=O)[CH]Cl)c1: CC(C)(C)c1cccc(C(=O)[CH-]Cl)c1 | 2.283
CC(C)(C)c1cccc(C(=O)[CH]F)c1: CC(C)(C)c1cccc(C(=O)[CH-]F)c1 | 2.055
CC(C)(C)c1cccc(C(=O)[CH]O)c1: CC(C)(C)c1cccc(C(=O)[CH-]O)c1 | 1.751
CC(C)(C)c1cccc(C(=O)C[O])c1: CC(C)(C)c1cccc(C(=O)C[O-])c1 | 2.507
CC(C)(C)c1cccc(C(=O)[CH]S)c1: CC(C)(C)c1cccc(C(=O)[CH-]S)c1 | 1.987
CC(C)(C)c1cccc(C(=O)C[S])c1: CC(C)(C)c1cccc(C(=O)C[S-])c1 | 2.632
CC(C)[CH]C(=O)c1cccc(Br)c1: CC(C)[CH-]C(=O)c1cccc(Br)c1 | 2.235